**Isomers of C13H20N4O2, computed (isolated molecules, 298.15 K, ±0.8 kcal/mol)**

isomer: relative enthalpy (kcal/mol)
CC(C)(CC(=O)N[C@H]1CCNCO1)c1ncccn1: 0.0
O=C(Nc1ccn[nH]1)[C@]12CCOCC[C@H]1CCCN2: 16.4
CCO/C(=C/[C@H](C)c1nnn[nH]1)[C@H]1CC[C@@H](C=O)C1: 52.9